# Isomers, calculated (isolated molecules, 298.15 K)

## C15H12N4O2S (±4 kJ/mol)

isomer: enthalpy above the lowest of these (kJ/mol)
- C=Cc1c(OC)ccc2cnc(C(=O)Nc3ncsn3)cc12: 123.1
- O=C(Nc1ccccc1)Nc1cc(S)c(O)c2ncncc12: 0.0
- C#Cc1ccc2cncc(CCS(=O)(=O)c3nnc[nH]3)c2c1: 332.6
- C[C@H](c1ccccn1)c1nc(C(=O)Oc2ccccn2)ns1: 90.1
- c1cc(CCc2ncoc2Nc2ncno2)c2ccsc2c1: 193.8
- C#Cc1cc(/C(=C/C(=O)Nc2csc(N)c2)C(N)=O)ccn1: 247.3

## C21H38OS (±1.4 kJ/mol)

- CC(C)[C@H]1C[C@H](CCC[C@@H]2C[C@@H]3CCCC[C@@H]3S2)C[C@H]1CCO: 18.4
- CC(C)[C@H]1C[C@H](CCC[C@H]2C[C@H]3CCCC[C@@H]3S2)C[C@@H]1CCO: 0.0
- CC(C)[C@H]1C[C@H](CCC[C@H]2C[C@@H]3CCCC[C@@H]3S2)C[C@H]1CCO: 25.9
- CC(C)[C@H]1C[C@H](CCC[C@H]2C[C@H]3CCCC[C@@H]3S2)C[C@H]1CCO: 9.6